Conformers, computed (gas phase, atoms numbered as in the SMILES, hydrogens last, ±0.1 kcal/mol)

C1CN[C@@]23CC[C@H]2CCC[C@H]3C1

conformer: shape | energy above the lowest (kcal/mol)
1: C5 on C4 axial; C7 on C4 equatorial; C10 on C11 axial; N3 on C4 axial; C5 on C4 equatorial; C6 on C7 equatorial; C12 on C11 equatorial | 0.00
2: differs in other angles | 6.04

CP(C)/C=C/[C@@H](C=O)[C@H]1CO1

1: C1-P2-C4-C5 132°; C4-C5-C6-C7 -101°; C5-C6-C7-O8 -114°; C5-C6-C9-C10 -151° | 0.00
2: C1-P2-C4-C5 130°; C4-C5-C6-C7 116°; C5-C6-C7-O8 -147°; C5-C6-C9-C10 -156° | 0.05
3: C1-P2-C4-C5 125°; C4-C5-C6-C7 126°; C5-C6-C7-O8 1°; C5-C6-C9-C10 96° | 0.07
4: C1-P2-C4-C5 125°; C4-C5-C6-C7 -26°; C5-C6-C7-O8 122°; C5-C6-C9-C10 -33° | 0.14

CC(=O)N[C@@H](O)CN(c1ncc(C)[nH]1)c1cccc2ccsc12

1: C1-C2-N4-C5 178°; C2-N4-C5-O6 168°; N4-C5-O6-H29 100°; N4-C5-C7-N8 -47°; C5-C7-N8-C9 -81°; hydrogen bond O6-H···N10 1.81 Å | 0.00
2: C1-C2-N4-C5 -180°; C2-N4-C5-O6 167°; N4-C5-O6-H29 101°; N4-C5-C7-N8 -48°; C5-C7-N8-C9 -81°; hydrogen bond O6-H···N10 1.81 Å | 0.17
3: C1-C2-N4-C5 -174°; C2-N4-C5-O6 158°; N4-C5-O6-H29 163°; N4-C5-C7-N8 152°; C5-C7-N8-C9 59°; hydrogen bond O6-H···N10 1.80 Å | 2.40
4: C1-C2-N4-C5 178°; C2-N4-C5-O6 59°; N4-C5-O6-H29 -62°; N4-C5-C7-N8 46°; C5-C7-N8-C9 68°; hydrogen bond O6-H···O3 2.10 Å | 4.85

C#C[C@@H](C#N)C[S@@](C)=O

1: C2-C3-C6-S7 169°; C3-C6-S7-C8 -170° | 0.00
2: C2-C3-C6-S7 90°; C3-C6-S7-C8 -74° | 0.38
3: C2-C3-C6-S7 172°; C3-C6-S7-C8 96° | 1.76
4: C2-C3-C6-S7 51°; C3-C6-S7-C8 58° | 2.54
5: C2-C3-C6-S7 74°; C3-C6-S7-C8 175° | 2.97

16
C#C[C@@H](C#N)C[S@@](C)=O conformer 1, 0.00 kcal/mol
C -1.4216 3.1102 -0.6135
C -0.7021 2.2781 -0.1266
C 0.1591 1.2394 0.4407
C 0.1305 1.2831 1.9112
N 0.1009 1.2837 3.0663
C -0.2565 -0.1476 -0.0687
S 1.0225 -1.3487 0.3892
C 0.3590 -2.6830 -0.6097
O 2.2542 -0.8657 -0.2791
H -2.0500 3.8544 -1.0362
H 1.1917 1.4107 0.1240
H -1.2152 -0.4529 0.3493
H -0.3049 -0.1238 -1.1571
H 0.3157 -2.3591 -1.6477
H -0.6264 -2.9578 -0.2366
H 1.0431 -3.5207 -0.5055

16
C#C[C@@H](C#N)C[S@@](C)=O conformer 2, 0.38 kcal/mol
C -2.4400 0.7354 -0.1926
C -1.5091 0.0027 -0.4041
C -0.3748 -0.8807 -0.6853
C -0.6092 -1.6134 -1.9373
N -0.7549 -2.1802 -2.9339
C 0.9691 -0.1365 -0.7711
S 1.7894 -0.0336 0.8507
C 0.7501 1.2048 1.6291
O 1.4900 -1.3217 1.5239
H -3.2661 1.3755 -0.0036
H -0.2737 -1.6192 0.1198
H 0.8713 0.8588 -1.2005
H 1.6630 -0.7185 -1.3756
H 0.7913 2.1286 1.0545
H -0.2687 0.8364 1.7075
H 1.1726 1.3616 2.6184

16
C#C[C@@H](C#N)C[S@@](C)=O conformer 3, 1.76 kcal/mol
C -2.5420 2.4141 0.2361
C -1.5580 1.8189 -0.1171
C -0.3828 1.0505 -0.5338
C 0.8262 1.5624 0.1308
N 1.7927 1.9163 0.6565
C -0.5928 -0.4451 -0.2468
S 0.7151 -1.5118 -0.9399
C 1.7272 -1.6404 0.5348
O 0.0797 -2.8351 -1.1298
H -3.4062 2.9475 0.5466
H -0.2347 1.1807 -1.6084
H -1.4862 -0.7787 -0.7715
H -0.7136 -0.6364 0.8182
H 2.0960 -0.6582 0.8238
H 1.1222 -2.0903 1.3198
H 2.5572 -2.2945 0.2806

16
C#C[C@@H](C#N)C[S@@](C)=O conformer 4, 2.54 kcal/mol
C -0.6815 -0.8314 -2.6231
C -0.8770 -0.5826 -1.4626
C -1.0829 -0.2700 -0.0454
C -2.3067 -0.9114 0.4597
N -3.2528 -1.4138 0.8930
C 0.1044 -0.6994 0.8293
S 1.7313 -0.1205 0.2619
C 1.3603 1.6378 0.2905
O 2.6283 -0.3809 1.4091
H -0.5133 -1.0575 -3.6472
H -1.2321 0.8067 0.0559
H 0.1867 -1.7849 0.8510
H -0.0081 -0.3327 1.8498
H 0.6942 1.8936 -0.5323
H 0.9351 1.9059 1.2565
H 2.3141 2.1411 0.1540

C#C[C@@H](C#N)C[S@](C)=O

1: C2-C3-C6-S7 67°; C3-C6-S7-C8 168° | 0.00
2: C2-C3-C6-S7 151°; C3-C6-S7-C8 77° | 0.20
3: C2-C3-C6-S7 -61°; C3-C6-S7-C8 -96° | 2.52
4: C2-C3-C6-S7 64°; C3-C6-S7-C8 -100° | 2.68
5: C2-C3-C6-S7 -174°; C3-C6-S7-C8 -59° | 3.10

16
C#C[C@@H](C#N)C[S@](C)=O conformer 1, 0.00 kcal/mol
C 1.0366 -2.5064 1.6123
C 1.0571 -1.3422 1.3106
C 1.0507 0.0671 0.9128
C 2.4195 0.5793 0.7626
N 3.4835 1.0041 0.6111
C 0.2795 0.2906 -0.3956
S -1.4741 -0.0571 -0.0888
C -2.0496 0.6487 -1.6353
O -1.8670 0.8760 0.9937
H 1.0250 -3.5318 1.8876
H 0.5548 0.6564 1.6893
H 0.6446 -0.3635 -1.1867
H 0.3590 1.3355 -0.6950
H -3.1336 0.5720 -1.6307
H -1.6393 0.0784 -2.4673
H -1.7468 1.6928 -1.6806

16
C#C[C@@H](C#N)C[S@](C)=O conformer 2, 0.20 kcal/mol
C -1.7713 0.3985 -2.9957
C -1.0094 0.3419 -2.0662
C -0.1015 0.2405 -0.9224
C 0.1966 1.5779 -0.3916
N 0.4305 2.6171 0.0572
C -0.6831 -0.6828 0.1607
S 0.6211 -1.5057 1.1317
C 1.1093 -0.1430 2.1927
O 1.7348 -1.7317 0.1765
H -2.4325 0.4566 -3.8243
H 0.8451 -0.2095 -1.2445
H -1.2041 -1.5009 -0.3330
H -1.3761 -0.1712 0.8265
H 1.8801 -0.5429 2.8465
H 0.2524 0.1779 2.7829
H 1.5080 0.6774 1.6030

16
C#C[C@@H](C#N)C[S@](C)=O conformer 3, 2.52 kcal/mol
C -0.1210 1.8922 -2.5849
C 0.4364 1.3111 -1.6917
C 1.1071 0.5586 -0.6287
C 1.1773 1.3472 0.6118
N 1.2285 1.9255 1.6112
C 0.4457 -0.8094 -0.3918
S -1.3042 -0.7212 0.1236
C -1.0260 -0.8600 1.8913
O -1.8972 -2.0074 -0.3079
H -0.6186 2.4111 -3.3667
H 2.1389 0.3724 -0.9358
H 1.0109 -1.4032 0.3252
H 0.3934 -1.3403 -1.3407
H -2.0069 -0.8389 2.3586
H -0.4249 -0.0231 2.2423
H -0.5395 -1.8146 2.0841

16
C#C[C@@H](C#N)C[S@](C)=O conformer 4, 2.68 kcal/mol
C -1.1960 0.7941 2.1696
C -0.5295 1.0748 1.2081
C 0.2746 1.4134 0.0301
C 1.4510 2.2035 0.4241
N 2.3959 2.8040 0.7100
C 0.7395 0.1804 -0.7607
S -0.6612 -0.7571 -1.4629
C -0.7086 -2.0504 -0.2207
O -0.1457 -1.3834 -2.7002
H -1.7875 0.5592 3.0201
H -0.3307 2.0386 -0.6304
H 1.3703 -0.4685 -0.1556
H 1.2934 0.4994 -1.6420
H -1.5274 -2.7138 -0.4861
H -0.8761 -1.6078 0.7585
H 0.2380 -2.5863 -0.2619

CNCc1cccnc1/C=C/NN

1: C1-N2-C3-C4 -173°; N2-C3-C4-C5 111°; N8-C9-C10-C11 7°; C10-C11-N12-N13 16°; C11-N12-N13-H26 -80° | 0.00
2: C1-N2-C3-C4 68°; N2-C3-C4-C5 -113°; N8-C9-C10-C11 -9°; C10-C11-N12-N13 -17°; C11-N12-N13-H26 80° | 0.36
3: C1-N2-C3-C4 180°; N2-C3-C4-C5 -8°; N8-C9-C10-C11 3°; C10-C11-N12-N13 16°; C11-N12-N13-H26 -79° | 0.96
4: C1-N2-C3-C4 -174°; N2-C3-C4-C5 110°; N8-C9-C10-C11 7°; C10-C11-N12-N13 -149°; C11-N12-N13-H26 34° | 2.85
5: C1-N2-C3-C4 179°; N2-C3-C4-C5 -9°; N8-C9-C10-C11 2°; C10-C11-N12-N13 -14°; C11-N12-N13-H26 149° | 3.01